Relaxed molecules: calculated positions (Å); atoms in no particular order

22
C6H10N2O4
H -0.323 -0.203 1.474
H -1.269 2.256 -0.490
C 0.530 1.590 0.537
H 0.580 -2.352 1.408
H 2.294 -2.553 1.259
C -0.224 2.044 -0.717
H 1.597 1.770 0.416
C 0.314 0.069 0.634
C -0.135 0.823 -1.629
N 1.491 -1.950 1.279
O -1.829 -0.353 -0.516
H 0.881 0.715 -2.011
C 1.623 -0.706 0.754
N -2.315 -1.436 0.208
O 2.692 -0.256 0.389
O -3.499 -1.401 0.375
H -0.829 0.824 -2.466
H 0.209 2.935 -1.165
H -0.079 -1.306 -1.066
H 0.196 2.103 1.437
C -0.385 -0.337 -0.682
O -1.521 -2.276 0.575

Bonds of each atom but hydrogen, with their lengths:
C3: C6 1.532, H7 1.089, C8 1.539, H20 1.088
C6: H2 1.090, C3 1.532, C9 1.527, H18 1.087
C8: H1 1.089, C3 1.539, C13 1.526, C21 1.544
C9: C6 1.527, H12 1.091, H17 1.087, C21 1.518
N10: H4 1.004, H5 1.004, C13 1.357
O11: N14 1.390, C21 1.454
C13: C8 1.526, N10 1.357, O15 1.216
N14: O11 1.390, O16 1.196, O22 1.213
O15: C13 1.216
O16: N14 1.196
C21: C8 1.544, C9 1.518, O11 1.454, H19 1.086
O22: N14 1.213

Double bonds: C13=O15, N14=O16

SMILES: NC(=O)[C@H]1CCC[C@@H]1O[N+](=O)[O-]

Atoms in the order of the SMILES: N10, C13, O15, C8, C3, C6, C9, C21, O11, N14, O16, O22

30
C9H17NO2S
H -3.495 0.579 0.813
H 1.234 -1.981 0.836
H -3.265 1.420 -0.719
C 1.154 1.300 0.522
H 2.688 -0.373 2.829
O 4.080 0.399 -0.291
O 3.435 -1.851 0.548
H 3.316 1.212 2.251
C 3.435 0.133 2.221
H -2.563 0.074 -2.809
C -3.581 0.478 -0.268
H -4.630 0.323 -0.519
H 0.615 1.383 1.457
H 2.011 2.291 -1.130
H 1.192 3.364 0.136
H 4.438 -0.155 2.527
C 1.540 -0.098 0.134
H -2.309 -1.666 -2.672
N 0.743 -1.098 0.800
H -1.066 -2.121 0.807
H -0.806 0.428 -0.879
H -3.941 -0.995 -2.548
C -2.894 -0.830 -2.294
C -0.586 -1.253 0.372
C 1.467 2.375 -0.198
S 3.270 -0.422 0.556
C -2.718 -0.672 -0.785
H -3.043 -1.595 -0.297
C -1.274 -0.447 -0.443
H 1.554 -0.205 -0.961

Bonds of each atom but hydrogen, with their lengths:
C4: H13 1.082, C17 1.501, C25 1.331
O6: S26 1.431
O7: S26 1.439
C9: H5 1.088, H8 1.086, H16 1.087, S26 1.763
C11: H1 1.089, H3 1.091, H12 1.090, C27 1.528
C17: C4 1.501, N19 1.442, S26 1.810, H30 1.100
N19: H2 1.011, C17 1.442, C24 1.405
C23: H10 1.092, H18 1.088, H22 1.090, C27 1.527
C24: N19 1.405, H20 1.083, C29 1.337
C25: C4 1.331, H14 1.082, H15 1.079
S26: O6 1.431, O7 1.439, C9 1.763, C17 1.810
C27: C11 1.528, C23 1.527, H28 1.093, C29 1.501
C29: H21 1.084, C24 1.337, C27 1.501

Double bonds: C4=C25, O6=S26, O7=S26, C24=C29

SMILES: C=C[C@H](N/C=C/C(C)C)S(C)(=O)=O

Atoms in the order of the SMILES: C25, C4, C17, N19, C24, C29, C27, C23, C11, S26, C9, O7, O6